## Calculated conformers of O=C(O)C(O)(O)CCCl (isolated molecules, atoms numbered as in the SMILES, hydrogens last, from a machine-learned potential, ±0.1 kcal/mol)

conformer: shape | energy above the lowest (kcal/mol)
1: O1-C2-O3-H10 2°; O1-C2-C4-O5 21°; C2-C4-O5-H11 -36°; C2-C4-O6-H12 -172°; C2-C4-C7-C8 -166° | 0.00
2: O1-C2-O3-H10 1°; O1-C2-C4-O5 13°; C2-C4-O5-H11 -12°; C2-C4-O6-H12 81°; C2-C4-C7-C8 -175°; hydrogen bond O5-H···O1 2.02 Å | 0.70
3: O1-C2-O3-H10 -171°; O1-C2-C4-O5 149°; C2-C4-O5-H11 -86°; C2-C4-O6-H12 -18°; C2-C4-C7-C8 177°; hydrogen bond O3-H···O5 2.09 Å; hydrogen bond O6-H···O1 2.10 Å | 1.47
4: O1-C2-O3-H10 1°; O1-C2-C4-O5 -108°; C2-C4-O5-H11 84°; C2-C4-O6-H12 -11°; C2-C4-C7-C8 76°; hydrogen bond O6-H···O1 2.00 Å | 1.84
5: O1-C2-O3-H10 -1°; O1-C2-C4-O5 -127°; C2-C4-O5-H11 -58°; C2-C4-O6-H12 -151°; C2-C4-C7-C8 74° | 1.90